Binding of pairs of molecules (calculated, isolated molecules, best geometry found, against the relaxed molecules far apart, machine-learned potential, ±0.1 kcal/mol):

pair                                              interaction energy (kcal/mol)  closest contact
NC(N)=[NH2+] (guanidinium) with NC=O (formamide)  -25.5                          H···O 1.88 Å